Electron affinities of radicals, computed (isolated molecules, 298.15 K, ±1.8 kJ/mol)

radical: anion, electron affinity (kJ/mol)
C[C](N)C(N)=O: C[C-](N)C(N)=O, 74
CC([NH])C(C)(C)C: CC([NH-])C(C)(C)C, 87
CC([NH])C1CC1: CC([NH-])C1CC1, 88
CC([NH])C1CO1: CC([NH-])C1CO1, 103
CC([NH])CCC#N: CC([NH-])CCC#N, 139
CC([NH])CC#N: CC([NH-])CC#N, 140
CC([NH])C(N)=O: CC([NH-])C(N)=O, 141
CC([NH])CCO: CC([NH-])CCO, 151
CC(N)C[CH]C#N: CC(N)C[CH-]C#N, 153
CC(N)[CH]C#N: CC(N)[CH-]C#N, 155
CC(N)[CH]C(=O)O: CC(N)[CH-]C(=O)O, 187
CC(N)CC[O]: CC(N)CC[O-], 205
CC(N)C([NH])=O: CC(N)C([NH-])=O, 289
CC(N)CC([O])=O: CC(N)CC(=O)[O-], 342